## Bonds broken and formed (calculated, isolated molecules, 298.15 K, bond dissociation enthalpies in kJ/mol, ±2 kJ/mol)

CC(=O)Oc1coc(C(C)C)n1 + O → CO + CCc1nc(OC(C)=O)co1; broken C-C in CC(=O)Oc1coc(C(C)C)n1 317.5, O-H in O 496.4; formed C-O in CO 384.1, C-H in CCc1nc(OC(C)=O)co1 362.0; ΔH 813.9 - 746.1 = 67.8 kJ/mol

CC(=O)Oc1coc(C(N)=O)n1 + N → NC(=O)c1nc(N)co1 + CC(=O)O; broken C-O in CC(=O)Oc1coc(C(N)=O)n1 445.2, N-H in N 448.6; formed C-N in NC(=O)c1nc(N)co1 462.2, O-H in CC(=O)O 457.3; ΔH 893.8 - 919.5 = -25.7 kJ/mol

CC(=O)Oc1coc(Cc2ccccc2)n1 + S → CC(=O)Oc1coc(S)n1 + Cc1ccccc1; broken C-C in CC(=O)Oc1coc(Cc2ccccc2)n1 421.6, S-H in S 380.5; formed C-S in CC(=O)Oc1coc(S)n1 394.0, C-H in Cc1ccccc1 374.7; ΔH 802.1 - 768.7 = 33.4 kJ/mol